Bond lengths and angles (calculated, gas phase, atoms numbered as in the SMILES, hydrogens last):

**CC[C@@H]1CC[C@H](c2ccc(Cl)cc2)C1=O**

bond: length (Å)
C1-C2: 1.522
C2-C3: 1.521
C3-C4: 1.529
C4-C5: 1.535
C5-C6: 1.529
C6-C7: 1.516
C7:C8: 1.398
C8:C9: 1.387
C9:C10: 1.389
C10-Cl11: 1.732
C10:C12: 1.385
C12:C13: 1.392
C6-C14: 1.539
C14=O15: 1.206
C14-C3: 1.524
C13:C7: 1.393

angle: value (degrees)
C1-C2-C3: 112.5
C2-C3-C4: 116.6
C2-C3-C14: 112.5
C4-C3-C14: 103.9
C3-C4-C5: 104.0
C4-C5-C6: 104.8
C5-C6-C7: 116.1
C5-C6-C14: 102.9
C7-C6-C14: 108.7
C6-C7-C8: 118.6
C6-C7-C13: 123.1
C8-C7-C13: 118.4
C7-C8-C9: 121.2
C8-C9-C10: 119.2

**COC(CCO)(CC(C)C)OC**

bond: length (Å)
C1-O2: 1.419
O2-C3: 1.423
C3-C4: 1.534
C4-C5: 1.525
C5-O6: 1.415
C3-C7: 1.530
C7-C8: 1.528
C8-C9: 1.525
C8-C10: 1.526
C3-O11: 1.415
O11-C12: 1.418

angle: value (degrees)
C1-O2-C3: 116.0
O2-C3-C4: 106.2
O2-C3-C7: 113.6
O2-C3-O11: 110.0
C4-C3-C7: 113.0
C4-C3-O11: 111.6
C7-C3-O11: 102.7
C3-C4-C5: 116.3
C4-C5-O6: 112.4
C3-C7-C8: 118.6
C7-C8-C9: 113.4
C7-C8-C10: 108.8
C9-C8-C10: 109.7
C3-O11-C12: 116.3

**CCS(=O)(=O)[C@@H]1C[C@@H]2CCC[C@@H]2C[C@@H]1C(=O)OC**

bond: length (Å)
C1-C2: 1.518
C2-S3: 1.778
S3=O4: 1.438
S3=O5: 1.441
S3-C6: 1.821
C6-C7: 1.533
C7-C8: 1.526
C8-C9: 1.531
C9-C10: 1.538
C10-C11: 1.551
C11-C12: 1.534
C12-C13: 1.527
C13-C14: 1.525
C14-C15: 1.514
C15=O16: 1.210
C15-O17: 1.331
O17-C18: 1.433
C14-C6: 1.538
C12-C8: 1.532

angle: value (degrees)
C1-C2-S3: 113.4
C2-S3-O4: 106.9
C2-S3-O5: 107.4
C2-S3-C6: 105.0
O4-S3-O5: 119.5
O4-S3-C6: 108.6
O5-S3-C6: 108.5
S3-C6-C7: 112.4
S3-C6-C14: 113.3
C7-C6-C14: 111.2
C6-C7-C8: 115.4
C7-C8-C9: 118.2
C7-C8-C12: 113.7
C9-C8-C12: 102.7